Reaction enthalpies from bond strengths (calculated, isolated molecules, 298.15 K, bond dissociation enthalpies in kJ/mol, ±1.8 kJ/mol)

C=NCC#N + OO → N#CO + C=NCO: ΔH -197.8 kJ/mol
  broken: C-C in C=NCC#N 437.2, O-O in OO 209.5
  formed: C-O in N#CO 491.9, C-O in C=NCO 352.6